Reaction thermochemistry, calculated (gas phase, 298.15 K, machine-learned potential, ±0.6 kcal/mol)

reaction	type	ΔH (kcal/mol)
CO[SiH2]C#N + ClCl -> N#C[SiH2]OCCl + Cl	chlorination of a saturated carbon	-30.2
C#CCC(=O)C=CCC + NO -> C#CCC(C=CCC)=NO + O	oxime formation	-11.4
CC#C[SiH2]C + [H][H] -> CC=C[SiH2]C	hydrogenation of the C#C bond to C=C	-31.2
Cc1ccc(NN)cc1 + ClCl -> Cc1ccc(NN)c(Cl)c1 + Cl	chlorination of the aromatic ring	-30.2